Calculated proton affinities (isolated molecules, 298.15 K, ±2 kJ/mol):

FC(F)c1ncccn1:

| ion formed | atom | proton affinity (kJ/mol) |
| --- | --- | --- |
| FC(F)c1nccc[nH+]1 | N | 873 |

C=CCC(O)CC(=O)O:

| ion formed | atom | proton affinity (kJ/mol) |
| --- | --- | --- |
| C=CCC(O)CC(O)=[OH+] | O | 862 |

O=C(CCO)NCCl:

| ion formed | atom | proton affinity (kJ/mol) |
| --- | --- | --- |
| OCCC(=[OH+])NCCl | O | 893 |

CC(CCC#N)C(F)(F)F:

| ion formed | atom | proton affinity (kJ/mol) |
| --- | --- | --- |
| CC(CCC#[NH+])C(F)(F)F | N | 795 |